Bonds broken and formed, calculated (isolated molecules, 298.15 K, bond dissociation enthalpies in kcal/mol, ±0.5 kcal/mol)

O=[N+]([O-])c1coc(C2CC2)n1 + hydrogen sulfide, S -> Sc1coc(C2CC2)n1 + O=[NH+][O-]
Broken: C-N in O=[N+]([O-])c1coc(C2CC2)n1 74.8, S-H in hydrogen sulfide, S 90.9
Formed: C-S in Sc1coc(C2CC2)n1 93.3, N-H in O=[NH+][O-] 70.4
ΔH = 165.7 - 163.7 = 2.0 kcal/mol

CN(C)N1CCC(C(N)=O)CC1 + hydrogen peroxide, OO -> CN(C)N1CCC(C(=O)O)CC1 + hydroxylamine, NO
Broken: C-N in CN(C)N1CCC(C(N)=O)CC1 98.1, O-O in hydrogen peroxide, OO 50.1
Formed: C-O in CN(C)N1CCC(C(=O)O)CC1 109.2, N-O in hydroxylamine, NO 63.6
ΔH = 148.2 - 172.8 = -24.6 kcal/mol

CC(CCCN)P(C)(C)=O + hydrogen, [H][H] -> CCC(C)P(C)(C)=O + methylamine, CN
Broken: C-C in CC(CCCN)P(C)(C)=O 83.5, H-H in hydrogen, [H][H] 104.1
Formed: C-H in CCC(C)P(C)(C)=O 101.3, C-H in methylamine, CN 92.7
ΔH = 187.6 - 194.0 = -6.4 kcal/mol